Computed reaction enthalpies from bond strengths (gas phase, 298.15 K, bond dissociation enthalpies in kcal/mol, ±0.7 kcal/mol)

CCC1CCSC2(Br)CCCN(C)C2(CO)C1 + CCl -> C + CN1CCCC2(Br)SCCC(CCCl)CC12CO
Broken: H-C in CCC1CCSC2(Br)CCCN(C)C2(CO)C1 100.5, C-Cl in CCl 83.6
Formed: H-C in C 104.7, C-Cl in CN1CCCC2(Br)SCCC(CCCl)CC12CO 77.9
ΔH = 184.1 - 182.6 = 1.5 kcal/mol